# Calculated conformers (isolated molecules, atoms numbered as in the SMILES, hydrogens last, from a machine-learned potential, ±0.1 kcal/mol)

## CN[C@H]1OCC[C@@H]2COC[C@H](Cl)[C@H]21

{"conformer": "1", "shape": "C1-N2-C3-O4 58°; N2 on C3 axial; C8 on C7 equatorial; C11 on C13 equatorial; C6 on C7 equatorial; Cl12 on C11 equatorial; C3 on C13 equatorial", "energy_above_the_lowest_kcal_per_mol": 0.00}
{"conformer": "2", "shape": "C1-N2-C3-O4 134°; N2 on C3 axial; C8 on C7 equatorial; C11 on C13 equatorial; C6 on C7 equatorial; Cl12 on C11 equatorial; C3 on C13 equatorial", "energy_above_the_lowest_kcal_per_mol": 3.49}
{"conformer": "3", "shape": "C1-N2-C3-O4 66°", "energy_above_the_lowest_kcal_per_mol": 5.38}
{"conformer": "4", "shape": "C1-N2-C3-O4 -52°", "energy_above_the_lowest_kcal_per_mol": 6.85}

## CN[C@H]1OCCC[C@H]1C#CN(C=O)c1ccsc1NC(C)=O

{"conformer": "1", "shape": "C1-N2-C3-O4 69°; C10-N11-C12-O13 179°; C10-N11-C14-C15 -38°; S17-C18-N19-C20 9°; C18-N19-C20-C21 -172°; N2 on C3 axial; C9 on C8 equatorial; hydrogen bond N19-H···O13 1.89 Å", "energy_above_the_lowest_kcal_per_mol": 0.00}
{"conformer": "2", "shape": "C1-N2-C3-O4 165°; C10-N11-C12-O13 179°; C10-N11-C14-C15 -126°; S17-C18-N19-C20 -11°; C18-N19-C20-C21 -174°; N2 on C3 equatorial; C9 on C8 axial", "energy_above_the_lowest_kcal_per_mol": 0.26}
{"conformer": "3", "shape": "C1-N2-C3-O4 -54°; C10-N11-C12-O13 -180°; C10-N11-C14-C15 126°; S17-C18-N19-C20 8°; C18-N19-C20-C21 -178°; N2 on C3 equatorial; C9 on C8 axial", "energy_above_the_lowest_kcal_per_mol": 0.60}
{"conformer": "4", "shape": "C1-N2-C3-O4 133°; C10-N11-C12-O13 -4°; C10-N11-C14-C15 130°; S17-C18-N19-C20 -1°; C18-N19-C20-C21 -174°; N2 on C3 axial; C9 on C8 equatorial", "energy_above_the_lowest_kcal_per_mol": 2.25}
{"conformer": "5", "shape": "C1-N2-C3-O4 -179°; C10-N11-C12-O13 178°; C10-N11-C14-C15 -121°; S17-C18-N19-C20 0°; C18-N19-C20-C21 177°; N2 on C3 equatorial; C9 on C8 axial", "energy_above_the_lowest_kcal_per_mol": 4.22}

## CN[C@H]1OCCC[C@@H]1C#CN(C=O)c1ccsc1NC(C)=O

{"conformer": "1", "shape": "C1-N2-C3-O4 69°; C10-N11-C12-O13 -180°; C10-N11-C14-C15 38°; S17-C18-N19-C20 -11°; C18-N19-C20-C21 174°; N2 on C3 equatorial; C9 on C8 equatorial; hydrogen bond N19-H···O13 1.88 Å", "energy_above_the_lowest_kcal_per_mol": 0.00}
{"conformer": "2", "shape": "C1-N2-C3-O4 67°; C10-N11-C12-O13 4°; C10-N11-C14-C15 -131°; S17-C18-N19-C20 -2°; C18-N19-C20-C21 176°; N2 on C3 equatorial; C9 on C8 equatorial", "energy_above_the_lowest_kcal_per_mol": 0.98}
{"conformer": "3", "shape": "C1-N2-C3-O4 67°; C10-N11-C12-O13 4°; C10-N11-C14-C15 -128°; S17-C18-N19-C20 -3°; C18-N19-C20-C21 178°; N2 on C3 equatorial; C9 on C8 equatorial", "energy_above_the_lowest_kcal_per_mol": 1.01}
{"conformer": "4", "shape": "C1-N2-C3-O4 70°; C10-N11-C12-O13 180°; C10-N11-C14-C15 134°; S17-C18-N19-C20 2°; C18-N19-C20-C21 -176°; N2 on C3 equatorial; C9 on C8 equatorial", "energy_above_the_lowest_kcal_per_mol": 1.85}
{"conformer": "5", "shape": "C1-N2-C3-O4 70°; C10-N11-C12-O13 178°; C10-N11-C14-C15 145°; S17-C18-N19-C20 -88°; C18-N19-C20-C21 9°; N2 on C3 equatorial; C9 on C8 equatorial", "energy_above_the_lowest_kcal_per_mol": 2.52}

## CN[C@H]1OCN[C@H](OCc2cnon2)[C@H]1S(C)(=O)=O

{"conformer": "1", "shape": "C1-N2-C3-O4 76°; N6-C7-O8-C9 65°; C7-O8-C9-C10 66°; O8-C9-C10-C11 34°; C7-C15-S16-C17 -80°; N2 on C3 axial; O8 on C7 equatorial; S16 on C15 equatorial", "energy_above_the_lowest_kcal_per_mol": 0.00}
{"conformer": "2", "shape": "C1-N2-C3-O4 76°; N6-C7-O8-C9 73°; C7-O8-C9-C10 -105°; O8-C9-C10-C11 78°; C7-C15-S16-C17 -79°; N2 on C3 axial; O8 on C7 equatorial; S16 on C15 equatorial; hydrogen bond N2-H···O19 2.28 Å", "energy_above_the_lowest_kcal_per_mol": 1.35}
{"conformer": "3", "shape": "C1-N2-C3-O4 74°; N6-C7-O8-C9 87°; C7-O8-C9-C10 -73°; O8-C9-C10-C11 -54°; C7-C15-S16-C17 -81°; N2 on C3 axial; O8 on C7 equatorial; S16 on C15 equatorial", "energy_above_the_lowest_kcal_per_mol": 2.22}
{"conformer": "4", "shape": "C1-N2-C3-O4 70°; N6-C7-O8-C9 66°; C7-O8-C9-C10 69°; O8-C9-C10-C11 -120°; C7-C15-S16-C17 -69°; hydrogen bond N2-H···O19 2.21 Å", "energy_above_the_lowest_kcal_per_mol": 3.83}
{"conformer": "5", "shape": "C1-N2-C3-O4 57°; N6-C7-O8-C9 80°; C7-O8-C9-C10 -168°; O8-C9-C10-C11 64°; C7-C15-S16-C17 -82°; N2 on C3 axial; O8 on C7 equatorial; S16 on C15 equatorial", "energy_above_the_lowest_kcal_per_mol": 4.26}

## CN[C@H]1OOCC[C@H](B(O)O)[C@H]1[C@H](C)CC(=O)OC

{"conformer": "1", "shape": "C1-N2-C3-O4 63°; C7-C8-B9-O10 -86°; C8-B9-O10-H30 176°; C8-B9-O11-H31 6°; C8-C12-C13-C14 66°", "energy_above_the_lowest_kcal_per_mol": 0.00}
{"conformer": "2", "shape": "C1-N2-C3-O4 64°; C7-C8-B9-O10 125°; C8-B9-O10-H30 170°; C8-B9-O11-H31 -173°; C8-C12-C13-C14 -176°", "energy_above_the_lowest_kcal_per_mol": 0.91}
{"conformer": "3", "shape": "C1-N2-C3-O4 54°; C7-C8-B9-O10 -26°; C8-B9-O10-H30 178°; C8-B9-O11-H31 5°; C8-C12-C13-C14 -79°", "energy_above_the_lowest_kcal_per_mol": 0.94}
{"conformer": "4", "shape": "C1-N2-C3-O4 63°; C7-C8-B9-O10 86°; C8-B9-O10-H30 6°; C8-B9-O11-H31 -4°; C8-C12-C13-C14 -29°", "energy_above_the_lowest_kcal_per_mol": 4.23}
{"conformer": "5", "shape": "C1-N2-C3-O4 75°; C7-C8-B9-O10 -90°; C8-B9-O10-H30 176°; C8-B9-O11-H31 -176°; C8-C12-C13-C14 69°", "energy_above_the_lowest_kcal_per_mol": 4.88}

## CN[C@H]1OOCC[C@H](B(O)O)[C@@H]1[C@H](C)CC(=O)OC

{"conformer": "1", "shape": "C1-N2-C3-O4 75°; C7-C8-B9-O10 -70°; C8-B9-O10-H30 -1°; C8-B9-O11-H31 -179°; C8-C12-C13-C14 -175°; hydrogen bond O10-H···O4 1.86 Å", "energy_above_the_lowest_kcal_per_mol": 0.00}
{"conformer": "2", "shape": "C1-N2-C3-O4 56°; C7-C8-B9-O10 27°; C8-B9-O10-H30 177°; C8-B9-O11-H31 -179°; C8-C12-C13-C14 -171°", "energy_above_the_lowest_kcal_per_mol": 0.24}
{"conformer": "3", "shape": "C1-N2-C3-O4 64°; C7-C8-B9-O10 -14°; C8-B9-O10-H30 179°; C8-B9-O11-H31 0°; C8-C12-C13-C14 -60°", "energy_above_the_lowest_kcal_per_mol": 3.36}
{"conformer": "4", "shape": "C1-N2-C3-O4 56°; C7-C8-B9-O10 -50°; C8-B9-O10-H30 180°; C8-B9-O11-H31 3°; C8-C12-C13-C14 -91°", "energy_above_the_lowest_kcal_per_mol": 3.78}
{"conformer": "5", "shape": "C1-N2-C3-O4 -52°; C7-C8-B9-O10 -21°; C8-B9-O10-H30 179°; C8-B9-O11-H31 178°; C8-C12-C13-C14 77°", "energy_above_the_lowest_kcal_per_mol": 7.99}